Bond dissociation enthalpy by substituent (computed, isolated molecules, 298.15 K, machine-learned potential, ±0.03 eV):

substituent      molecule                          product                                  bond dissociation enthalpy (eV)
4-chlorophenyl   CC(=O)NCC(=O)OC(=O)Cc1ccc(Cl)cc1  CC(=O)NCC(=O)O[C]=O + [CH2]c1ccc(Cl)cc1  3.491
carbamoyl        CC(=O)NCC(=O)OC(=O)CC(N)=O        CC(=O)NCC(=O)O[C]=O + [CH2]C(N)=O        3.823
trifluoromethyl  CC(=O)NCC(=O)OC(=O)CC(F)(F)F      CC(=O)NCC(=O)O[C]=O + [CH2]C(F)(F)F      3.888
oxiranyl         CC(=O)NCC(=O)OC(=O)CC1CO1         CC(=O)NCC(=O)O[C]=O + [CH2]C1CO1         3.894
allyl            C=CCCC(=O)OC(=O)CNC(C)=O          [CH2]CC=C + CC(=O)NCC(=O)O[C]=O          3.984
H                CC(=O)NCC(=O)OC(C)=O              CC(=O)NCC(=O)O[C]=O + [CH3]              3.991